## Calculated enthalpies of homolysis of CS(=O)(=O)COC(=O)c1cccc(S(C)(=O)=O)c1 (gas phase, 298.15 K, machine-learned potential, ±0.7 kcal/mol)

| bond | radicals formed | enthalpy of homolysis (kcal/mol) |
| --- | --- | --- |
| C-S | [CH3] + CS(=O)(=O)c1cccc(C(=O)OC[S](=O)=O)c1 | 71.8 |
| C-S | C[S](=O)=O + [CH2]OC(=O)c1cccc(S(C)(=O)=O)c1 | 66.6 |
| C-O | [CH2]S(C)(=O)=O + CS(=O)(=O)c1cccc(C([O])=O)c1 | 88.4 |
| C-O | CS(=O)(=O)C[O] + CS(=O)(=O)c1cccc([C]=O)c1 | 100.6 |
| C-C | CS(=O)(=O)CO[C]=O + CS(=O)(=O)c1c[c]ccc1 | 108.6 |
| C-S | CS(=O)(=O)COC(=O)c1c[c]ccc1 + C[S](=O)=O | 82.0 |
| C-S | CS(=O)(=O)COC(=O)c1cccc([S](=O)=O)c1 + [CH3] | 72.5 |
| C-H | [CH2]S(=O)(=O)COC(=O)c1cccc(S(C)(=O)=O)c1 + [H] | 104.4 |
| C-H | CS(=O)(=O)[CH]OC(=O)c1cccc(S(C)(=O)=O)c1 + [H] | 98.7 |
| C-H | CS(=O)(=O)COC(=O)c1[c]ccc(S(C)(=O)=O)c1 + [H] | 114.7 |
| C-H | CS(=O)(=O)COC(=O)c1c[c]cc(S(C)(=O)=O)c1 + [H] | 113.7 |
| C-H | CS(=O)(=O)COC(=O)c1cc[c]c(S(C)(=O)=O)c1 + [H] | 114.7 |
| C-H | [CH2]S(=O)(=O)c1cccc(C(=O)OCS(C)(=O)=O)c1 + [H] | 104.4 |
| C-H | CS(=O)(=O)COC(=O)c1[c]c(S(C)(=O)=O)ccc1 + [H] | 115.4 |